Bonds broken and formed, computed (gas phase, 298.15 K, bond dissociation enthalpies in kJ/mol, ±2 kJ/mol)

NCCCCCS + methane (C) → CCCCS + ethylamine (CCN); broken C-C in NCCCCCS 372, C-H in methane (C) 438; formed C-C in CCCCS 374, C-H in ethylamine (CCN) 426; ΔH 810 - 800 = 10 kJ/mol

COC(=O)CCC(C)C(C)C + hydrogen peroxide (OO) → CC(C)C(C)CCC(=O)O + methyl hydroperoxide (COO); broken C-O in COC(=O)CCC(C)C(C)C 420, O-O in hydrogen peroxide (OO) 210; formed C-O in CC(C)C(C)CCC(=O)O 458, O-O in methyl hydroperoxide (COO) 184; ΔH 630 - 642 = -12 kJ/mol